## Electron affinities of radicals, calculated (isolated molecules, 298.15 K, from a machine-learned potential, ±0.02 eV)

radical,anion,electron affinity (eV)
O=C[C](Cl)CCCO,O=C[C-](Cl)CCCO,2.460